# Calculated bond dissociation enthalpy by substituent (isolated molecules, 298.15 K, ±0.5 kcal/mol)

substituent	molecule	product	bond dissociation enthalpy (kcal/mol)
2-furyl	BrC(Cc1ccccc1)c1ccco1	Br[CH]c1ccco1 + [CH2]c1ccccc1	65.5
4-methoxyphenyl	COc1ccc(C(Br)Cc2ccccc2)cc1	COc1ccc([CH]Br)cc1 + [CH2]c1ccccc1	67.2
acetyl	CC(=O)C(Br)Cc1ccccc1	CC(=O)[CH]Br + [CH2]c1ccccc1	70.5
carboxy	O=C(O)C(Br)Cc1ccccc1	O=C(O)[CH]Br + [CH2]c1ccccc1	72.6
bromo	BrC(Br)Cc1ccccc1	Br[CH]Br + [CH2]c1ccccc1	76.9
ethyl	CCC(Br)Cc1ccccc1	CC[CH]Br + [CH2]c1ccccc1	77.6
H	BrCCc1ccccc1	[CH2]Br + [CH2]c1ccccc1	78.0
hydroxymethyl	OCC(Br)Cc1ccccc1	OC[CH]Br + [CH2]c1ccccc1	79.7